Enthalpies of homolysis (computed, isolated molecules, 298.15 K, from a machine-learned potential, ±0.5 kcal/mol)

Nc1nnc(OC=O)c(C(NO)NCBr)c1F:

bond: radicals formed, enthalpy of homolysis (kcal/mol)
C-F: Nc1[c]c(C(NO)NCBr)c(OC=O)nn1 + [F], 123.0
C-N: [NH2] + O=COc1nn[c]c(F)c1C(NO)NCBr, 108.5
N-H: Nc1nnc(OC=O)c(C([N]CBr)NO)c1F + [H], 101.4
C-O: Nc1nn[c]c(C(NO)NCBr)c1F + [O]C=O, 100.4
C-C: Nc1nnc(OC=O)[c]c1F + ON[CH]NCBr, 99.5
N-H: [NH]c1nnc(OC=O)c(C(NO)NCBr)c1F + [H], 98.6
C-H: Nc1nnc(O[C]=O)c(C(NO)NCBr)c1F + [H], 98.3
C-H: Nc1nnc(OC=O)c(C(NO)N[CH]Br)c1F + [H], 94.6
C-N: [NH]C(NO)c1c(OC=O)nnc(N)c1F + [CH2]Br, 88.1
N-H: Nc1nnc(OC=O)c(C([N]O)NCBr)c1F + [H], 83.7
C-H: Nc1nnc(OC=O)c([C](NO)NCBr)c1F + [H], 83.3
O-H: Nc1nnc(OC=O)c(C(N[O])NCBr)c1F + [H], 77.5
C-O: Nc1nnc([O])c(C(NO)NCBr)c1F + [CH]=O, 73.7
C-N: Nc1nnc(OC=O)c([CH]NO)c1F + [NH]CBr, 71.6
C-Br: [CH2]NC(NO)c1c(OC=O)nnc(N)c1F + [Br], 68.5
N-O: [NH]C(NCBr)c1c(OC=O)nnc(N)c1F + [OH], 64.6
C-N: Nc1nnc(OC=O)c([CH]NCBr)c1F + [NH]O, 51.3

Nc1nncc(F)n1:

C-F: Nc1n[c]cnn1 + [F], 124.0
C-N: [NH2] + Fc1cnn[c]n1, 113.9
C-H: Nc1nn[c]c(F)n1 + [H], 111.3
N-H: [NH]c1nncc(F)n1 + [H], 104.8

Nc1nnccc1S:

C-H: Nc1nnc[c]c1S + [H], 112.1
C-H: Nc1nn[c]cc1S + [H], 109.7
C-N: [NH2] + Sc1[c]nncc1, 106.6
N-H: [NH]c1nnccc1S + [H], 92.8
C-S: Nc1[c]ccnn1 + [SH], 87.0
S-H: Nc1nnccc1[S] + [H], 79.0

Nc1nncnc1NO:

C-H: Nc1nn[c]nc1NO + [H], 111.3
C-N: [NH2] + ONc1[c]nncn1, 106.0
N-H: [NH]c1nncnc1NO + [H], 91.1
C-N: Nc1[c]ncnn1 + [NH]O, 83.0
N-H: Nc1nncnc1[N]O + [H], 75.3
O-H: Nc1nncnc1N[O] + [H], 72.8
N-O: [NH]c1ncnnc1N + [OH], 49.2